Conformers (calculated, gas phase, atoms numbered as in the SMILES, hydrogens last, ±0.1 kcal/mol)

C#Cn1nnc([C@H](C)N)c1C

conformer: shape, relative energy (kcal/mol)
1: N5-C6-C7-C8 -105°; C6-C7-N9-H17 180°, 0.00
2: N5-C6-C7-C8 70°; C6-C7-N9-H17 -57°, 0.46
3: N5-C6-C7-C8 -3°; C6-C7-N9-H17 65°, 0.59
4: N5-C6-C7-C8 -121°; C6-C7-N9-H17 -54°, 2.16
5: N5-C6-C7-C8 40°; C6-C7-N9-H17 -177°, 2.47

C#Cn1nnc(F)c1NC

1: C6-C8-N9-C10 20°, 0.00
2: C6-C8-N9-C10 115°, 0.92

C#Cn1nnc(NC(=O)c2ncnnc2CC)n1

1: N5-C6-N7-C8 -178°; C6-N7-C8-O9 -1°; N7-C8-C10-N11 -2°; N14-C15-C16-C17 -97°, 0.00
2: N5-C6-N7-C8 180°; C6-N7-C8-O9 0°; N7-C8-C10-N11 0°; N14-C15-C16-C17 0°, 0.76
3: N5-C6-N7-C8 -3°; C6-N7-C8-O9 1°; N7-C8-C10-N11 3°; N14-C15-C16-C17 97°, 1.56
4: N5-C6-N7-C8 -1°; C6-N7-C8-O9 0°; N7-C8-C10-N11 0°; N14-C15-C16-C17 0°, 2.33

C#Cn1nnc2c(C(=O)Nc3ccccc3)nc(C(=O)O)cc21

1: C6-C7-C8-O9 -180°; C7-C8-N10-C11 180°; C8-N10-C11-C12 180°; N17-C18-C19-O20 180°; C18-C19-O21-H31 0°; hydrogen bond N10-H···N5 2.01 Å; hydrogen bond O21-H···N17 1.98 Å, 0.00
2: C6-C7-C8-O9 0°; C7-C8-N10-C11 179°; C8-N10-C11-C12 0°; N17-C18-C19-O20 -179°; C18-C19-O21-H31 180°; hydrogen bond N10-H···N17 2.09 Å, 2.53
3: C6-C7-C8-O9 0°; C7-C8-N10-C11 -180°; C8-N10-C11-C12 179°; N17-C18-C19-O20 0°; C18-C19-O21-H31 -180°; hydrogen bond N10-H···N17 2.09 Å, 3.24
4: C6-C7-C8-O9 -179°; C7-C8-N10-C11 -180°; C8-N10-C11-C12 -1°; N17-C18-C19-O20 180°; C18-C19-O21-H31 -180°; hydrogen bond N10-H···N5 1.99 Å, 4.83
5: C6-C7-C8-O9 179°; C7-C8-N10-C11 180°; C8-N10-C11-C12 0°; N17-C18-C19-O20 1°; C18-C19-O21-H31 -180°; hydrogen bond N10-H···N5 2.00 Å, 6.72

C#Cn1nnnc1C(C)(C)CSC

1: N6-C7-C8-C9 1°; C7-C8-C11-S12 63°; C8-C11-S12-C13 -81°, 0.00
2: N6-C7-C8-C9 6°; C7-C8-C11-S12 -54°; C8-C11-S12-C13 169°, 0.76
3: N6-C7-C8-C9 -121°; C7-C8-C11-S12 178°; C8-C11-S12-C13 -99°, 1.03
4: N6-C7-C8-C9 3°; C7-C8-C11-S12 -178°; C8-C11-S12-C13 97°, 1.08
5: N6-C7-C8-C9 -120°; C7-C8-C11-S12 180°; C8-C11-S12-C13 180°, 1.24

C#Cn1nnnc1[C@H](CB(O)O)[C@H](NN)NO

1: N6-C7-C8-C9 -94°; C7-C8-C9-B10 68°; C8-C9-B10-O11 166°; C9-B10-O11-H22 179°; C9-B10-O12-H23 -7°; hydrogen bond O12-H···N6 2.02 Å, 0.00
2: N6-C7-C8-C9 43°; C7-C8-C9-B10 169°; C8-C9-B10-O11 -40°; C9-B10-O11-H22 -176°; C9-B10-O12-H23 -6°, 0.21
3: N6-C7-C8-C9 -111°; C7-C8-C9-B10 171°; C8-C9-B10-O11 135°; C9-B10-O11-H22 -11°; C9-B10-O12-H23 -7°; hydrogen bond O17-H···O12 2.05 Å, 1.72
4: N6-C7-C8-C9 34°; C7-C8-C9-B10 -58°; C8-C9-B10-O11 134°; C9-B10-O11-H22 -12°; C9-B10-O12-H23 -180°, 2.70
5: N6-C7-C8-C9 -125°; C7-C8-C9-B10 171°; C8-C9-B10-O11 -56°; C9-B10-O11-H22 172°; C9-B10-O12-H23 176°, 6.18